Geometry, calculated (isolated molecules, Å, at the energy minimum):

36
C15H18ClNO
C -1.375 3.013 2.805
H 0.513 4.007 3.002
H 1.676 -0.300 -3.077
C 2.171 0.283 0.300
C 0.740 -0.802 -2.850
H 1.735 -1.572 -1.085
H -0.072 -0.076 -2.936
C 0.425 -1.969 -3.769
H -1.544 -2.240 -3.029
C -1.411 1.083 1.384
H -1.890 3.704 3.460
H 0.087 -1.672 -4.757
C -0.046 1.242 1.124
H -3.977 0.989 1.902
N -0.006 -0.476 -0.547
H -0.737 -3.778 -3.361
C -0.046 -2.733 -1.544
H -0.833 -2.796 -0.795
H -3.710 1.523 3.560
H -1.931 0.260 0.913
C -2.087 1.959 2.222
H 1.699 2.447 1.505
H 2.491 -1.535 1.355
H 3.855 -0.387 1.428
Cl 1.907 -2.959 -4.044
C 2.774 -0.484 1.443
C 0.648 2.297 1.714
H 0.644 -3.560 -1.385
H -4.101 2.699 2.315
C -0.022 3.183 2.552
C -0.592 -2.772 -2.974
C 0.712 -1.391 -1.424
C 0.653 0.294 0.228
H 2.369 -0.120 2.388
C -3.550 1.781 2.513
O 2.831 0.860 -0.536
SMILES: CC(=O)/C(=N\[C@H]1CC[C@H](Cl)C1)c1cccc(C)c1